Conformers of NS(=O)(=O)[C@@H]1C[C@H]2CCCN[C@H]2C1 (computed, gas phase, atoms numbered as in the SMILES, hydrogens last, ±0.1 kcal/mol):

conformer: shape | relative energy (kcal/mol)
- 1: H14-N1-S2-O3 127°; N1-S2-C5-C6 177°; C6 on C7 axial; C13 on C12 equatorial | 0.00
- 2: H14-N1-S2-O3 -127°; N1-S2-C5-C6 -65°; C6 on C7 axial; C13 on C12 equatorial | 2.31
- 3: H14-N1-S2-O3 2°; N1-S2-C5-C6 -58°; C6 on C7 equatorial; C13 on C12 axial | 2.42
- 4: H14-N1-S2-O3 129°; N1-S2-C5-C6 64°; C6 on C7 equatorial; C13 on C12 axial | 2.62
- 5: H14-N1-S2-O3 -2°; N1-S2-C5-C6 -63° | 4.55